Conformers (computed, isolated molecules, atoms numbered as in the SMILES, hydrogens last, ±0.004 eV)

CC(C)c1cnccc1/C=N\c1nsc(S(N)(=O)=O)n1

| conformer | shape | energy above the lowest (eV) |
| --- | --- | --- |
| 1 | C1-C2-C4-C5 71°; C8-C9-C10-N11 114°; C10-N11-C12-N13 138°; S14-C15-S16-N17 -129°; C15-S16-N17-H32 -65° | 0.000 |
| 2 | C1-C2-C4-C5 -41°; C8-C9-C10-N11 48°; C10-N11-C12-N13 70°; S14-C15-S16-N17 133°; C15-S16-N17-H32 65° | 0.025 |
| 3 | C1-C2-C4-C5 -84°; C8-C9-C10-N11 -51°; C10-N11-C12-N13 119°; S14-C15-S16-N17 125°; C15-S16-N17-H32 67° | 0.057 |
| 4 | C1-C2-C4-C5 -70°; C8-C9-C10-N11 61°; C10-N11-C12-N13 -114°; S14-C15-S16-N17 -110°; C15-S16-N17-H32 113° | 0.071 |
| 5 | C1-C2-C4-C5 -59°; C8-C9-C10-N11 -61°; C10-N11-C12-N13 116°; S14-C15-S16-N17 111°; C15-S16-N17-H32 -113° | 0.071 |

CC(C)c1cnn(C(=O)Nc2cccc3cnccc23)c1

| conformer | shape | energy above the lowest (eV) |
| --- | --- | --- |
| 1 | C1-C2-C4-C5 -177°; N6-N7-C8-O9 180°; N7-C8-N10-C11 180°; C8-N10-C11-C12 -8°; hydrogen bond N10-H···N6 2.08 Å | 0.000 |
| 2 | C1-C2-C4-C5 17°; N6-N7-C8-O9 180°; N7-C8-N10-C11 179°; C8-N10-C11-C12 -2°; hydrogen bond N10-H···N6 2.07 Å | 0.026 |
| 3 | C1-C2-C4-C5 64°; N6-N7-C8-O9 -178°; N7-C8-N10-C11 -173°; C8-N10-C11-C12 118° | 0.103 |
| 4 | C1-C2-C4-C5 65°; N6-N7-C8-O9 178°; N7-C8-N10-C11 171°; C8-N10-C11-C12 -117° | 0.104 |
| 5 | C1-C2-C4-C5 -58°; N6-N7-C8-O9 -177°; N7-C8-N10-C11 -170°; C8-N10-C11-C12 119° | 0.112 |

CC(C)c1cnn(C)n1

| conformer | shape | energy above the lowest (eV) |
| --- | --- | --- |
| 1 | C1-C2-C4-C5 -118° | 0.000 |
| 2 | C1-C2-C4-C5 61° | 0.008 |

CC(C)c1cnnc(C(C)C)c1

| conformer | shape | energy above the lowest (eV) |
| --- | --- | --- |
| 1 | C1-C2-C4-C5 -118°; N7-C8-C9-C10 -61° | 0.000 |
| 2 | C1-C2-C4-C5 62°; N7-C8-C9-C10 -61° | 0.005 |
| 3 | C1-C2-C4-C5 -118°; N7-C8-C9-C10 118° | 0.009 |